## Calculated bond strengths (gas phase, 298.15 K, some bonds left out, ±0.5 kcal/mol)

### CCCOCC(=O)O

{"bond": "C-O", "radicals_formed": "CCCOC[C]=O + hydroxyl radical, [OH]", "bond_dissociation_enthalpy_kcal_per_mol": 108.2}
{"bond": "C-H", "radicals_formed": "[CH2]CCOCC(=O)O + hydrogen atom, [H]", "bond_dissociation_enthalpy_kcal_per_mol": 101.7}
{"bond": "C-H", "radicals_formed": "C[CH]COCC(=O)O + hydrogen atom, [H]", "bond_dissociation_enthalpy_kcal_per_mol": 99.6}
{"bond": "C-H", "radicals_formed": "CC[CH]OCC(=O)O + hydrogen atom, [H]", "bond_dissociation_enthalpy_kcal_per_mol": 96.7}
{"bond": "C-C", "radicals_formed": "methyl radical, [CH3] + [CH2]COCC(=O)O", "bond_dissociation_enthalpy_kcal_per_mol": 90.9}
{"bond": "C-C", "radicals_formed": "ethyl radical, [CH2]C + [CH2]OCC(=O)O", "bond_dissociation_enthalpy_kcal_per_mol": 87.6}
{"bond": "C-O", "radicals_formed": "[CH2]CC + [O]CC(=O)O", "bond_dissociation_enthalpy_kcal_per_mol": 87.3}
{"bond": "C-H", "radicals_formed": "CCCO[CH]C(=O)O + hydrogen atom, [H]", "bond_dissociation_enthalpy_kcal_per_mol": 87.1}
{"bond": "C-C", "radicals_formed": "[CH2]OCCC + O=[C]O", "bond_dissociation_enthalpy_kcal_per_mol": 87.0}
{"bond": "C-O", "radicals_formed": "CCC[O] + [CH2]C(=O)O", "bond_dissociation_enthalpy_kcal_per_mol": 79.3}

### COCCC(CN)N(C)C

{"bond": "N-H", "radicals_formed": "COCCC(C[NH])N(C)C + hydrogen atom, [H]", "bond_dissociation_enthalpy_kcal_per_mol": 99.4}
{"bond": "C-H", "radicals_formed": "COC[CH]C(CN)N(C)C + hydrogen atom, [H]", "bond_dissociation_enthalpy_kcal_per_mol": 99.3}
{"bond": "C-H", "radicals_formed": "[CH2]OCCC(CN)N(C)C + hydrogen atom, [H]", "bond_dissociation_enthalpy_kcal_per_mol": 95.8}
{"bond": "C-H", "radicals_formed": "CO[CH]CC(CN)N(C)C + hydrogen atom, [H]", "bond_dissociation_enthalpy_kcal_per_mol": 94.4}
{"bond": "C-H", "radicals_formed": "[CH2]N(C)C(CN)CCOC + hydrogen atom, [H]", "bond_dissociation_enthalpy_kcal_per_mol": 91.1}
{"bond": "C-H", "radicals_formed": "COCC[C](CN)N(C)C + hydrogen atom, [H]", "bond_dissociation_enthalpy_kcal_per_mol": 90.7}
{"bond": "C-H", "radicals_formed": "COCCC([CH]N)N(C)C + hydrogen atom, [H]", "bond_dissociation_enthalpy_kcal_per_mol": 90.0}
{"bond": "C-N", "radicals_formed": "[CH2]C(CCOC)N(C)C + amino radical, [NH2]", "bond_dissociation_enthalpy_kcal_per_mol": 85.5}
{"bond": "C-C", "radicals_formed": "[CH2]OC + [CH2]C(CN)N(C)C", "bond_dissociation_enthalpy_kcal_per_mol": 85.3}
{"bond": "C-O", "radicals_formed": "methoxy radical, C[O] + [CH2]CC(CN)N(C)C", "bond_dissociation_enthalpy_kcal_per_mol": 84.6}
{"bond": "C-O", "radicals_formed": "methyl radical, [CH3] + CN(C)C(CN)CC[O]", "bond_dissociation_enthalpy_kcal_per_mol": 83.3}
{"bond": "C-C", "radicals_formed": "[CH2]COC + CN(C)[CH]CN", "bond_dissociation_enthalpy_kcal_per_mol": 80.7}
{"bond": "C-N", "radicals_formed": "COCC[CH]CN + C[N]C", "bond_dissociation_enthalpy_kcal_per_mol": 76.9}
{"bond": "C-N", "radicals_formed": "C[N]C(CN)CCOC + methyl radical, [CH3]", "bond_dissociation_enthalpy_kcal_per_mol": 76.0}
{"bond": "C-C", "radicals_formed": "COCC[CH]N(C)C + [CH2]N", "bond_dissociation_enthalpy_kcal_per_mol": 73.0}